Computed bond strengths (isolated molecules, 298.15 K, some bonds left out, ±0.5 kcal/mol)

CCN1CCC(S)CC1:

bond: radicals formed | bond dissociation enthalpy (kcal/mol)
C-S: CCN1CC[CH]CC1 + sulfanyl radical, [SH] | 75.3
C-N: ethyl radical, [CH2]C + SC1CC[N]CC1 | 80.8
C-C: methyl radical, [CH3] + [CH2]N1CCC(S)CC1 | 81.6
S-H: CCN1CCC([S])CC1 + hydrogen atom, [H] | 87.8
C-H: CCN1[CH]CC(S)CC1 + hydrogen atom, [H] | 92.0
C-H: C[CH]N1CCC(S)CC1 + hydrogen atom, [H] | 92.3
C-H: CCN1CC[C](S)CC1 + hydrogen atom, [H] | 93.6
C-H: CCN1C[CH]C(S)CC1 + hydrogen atom, [H] | 100.0
C-H: [CH2]CN1CCC(S)CC1 + hydrogen atom, [H] | 101.0

CCN1CCC(SC)CC1:

C-S: CCN1CC[CH]CC1 + C[S] | 72.9
C-S: CCN1CCC([S])CC1 + methyl radical, [CH3] | 73.6
C-N: ethyl radical, [CH2]C + CSC1CC[N]CC1 | 80.7
C-C: methyl radical, [CH3] + [CH2]N1CCC(SC)CC1 | 81.5
C-H: CCN1[CH]CC(SC)CC1 + hydrogen atom, [H] | 91.9
C-H: C[CH]N1CCC(SC)CC1 + hydrogen atom, [H] | 92.2
C-H: CCN1CC[C](SC)CC1 + hydrogen atom, [H] | 92.7
C-H: [CH2]SC1CCN(CC)CC1 + hydrogen atom, [H] | 93.3
C-H: [CH2]CN1CCC(SC)CC1 + hydrogen atom, [H] | 101.0
C-H: CCN1C[CH]C(SC)CC1 + hydrogen atom, [H] | 101.3

CCN1CCC([N+](=O)[O-])CC1:

C-N: CCN1CC[CH]CC1 + O=[N+][O-] | 62.9
C-N: ethyl radical, [CH2]C + O=[N+]([O-])C1CC[N]CC1 | 81.5
C-C: methyl radical, [CH3] + [CH2]N1CCC([N+](=O)[O-])CC1 | 82.0
C-H: CCN1[CH]CC([N+](=O)[O-])CC1 + hydrogen atom, [H] | 91.9
C-H: C[CH]N1CCC([N+](=O)[O-])CC1 + hydrogen atom, [H] | 92.6
C-H: [CH2]CN1CCC([N+](=O)[O-])CC1 + hydrogen atom, [H] | 101.1
C-H: CCN1C[CH]C([N+](=O)[O-])CC1 + hydrogen atom, [H] | 102.2